**Calculated bonds broken and formed (isolated molecules, 298.15 K, bond dissociation enthalpies in kJ/mol, ±2 kJ/mol)**

CCN1CCC([N+](=O)[O-])C1 + N -> CCN1CCC(N)C1 + O=[NH+][O-]
Broken: C-N in CCN1CCC([N+](=O)[O-])C1 253, N-H in N 449
Formed: C-N in CCN1CCC(N)C1 355, N-H in O=[NH+][O-] 294
ΔH = 702 - 649 = 53 kJ/mol